# Tautomeric equilibria, computed (gas phase, 298.15 K, ±0.03 eV)

tautomer A	tautomer B	ΔH (A to B) (eV)	ΔG (A to B) (eV)
COC(O)=CC(=O)NCc1ccc(Cl)cc1	COC(=O)CC(=O)NCc1ccc(Cl)cc1	-0.465	-0.491
COC(O)=CC(O)=NCc1ccc(Cl)cc1	COC(=O)CC(=O)NCc1ccc(Cl)cc1	-1.098	-1.120
COC(=O)CC(O)=NCc1ccc(Cl)cc1	COC(=O)CC(=O)NCc1ccc(Cl)cc1	-0.602	-0.613
COC(=O)C=C(O)NCc1ccc(Cl)cc1	COC(=O)CC(=O)NCc1ccc(Cl)cc1	-0.375	-0.394